Deprotonation enthalpies of CCOC1Cc2cc(CNc3nnco3)cnc2CN1 (computed, gas phase, 298.15 K, from a machine-learned potential, ±0.7 kcal/mol):

ion formed: atom | deprotonation enthalpy (kcal/mol)
CCOC1Cc2cc(C[N-]c3nnco3)cnc2CN1: N | 340.7
CCOC1Cc2cc(CNc3nnco3)cnc2C[N-]1: N | 371.3